# Calculated deprotonation enthalpies of C=CCNS(=O)(=O)c1cccc(C(F)(F)F)c1 (gas phase, 298.15 K, from a machine-learned potential, ±0.6 kcal/mol)

ion formed                           atom  deprotonation enthalpy (kcal/mol)
C=CC[N-]S(=O)(=O)c1cccc(C(F)(F)F)c1  N     335.4